Calculated conformers (gas phase, atoms numbered as in the SMILES, hydrogens last, ±0.1 kcal/mol)

Cc1ccc([C@H]2CC[C@@H](CC(=O)O)C2=O)cc1

| conformer | shape | energy above the lowest (kcal/mol) |
| --- | --- | --- |
| 1 | C4-C5-C6-C7 -66°; C8-C9-C10-C11 59°; C9-C10-C11-O12 9°; C10-C11-O13-H31 -178° | 0.00 |
| 2 | C4-C5-C6-C7 -116°; C8-C9-C10-C11 -72°; C9-C10-C11-O12 -11°; C10-C11-O13-H31 178° | 0.81 |
| 3 | C4-C5-C6-C7 -71°; C8-C9-C10-C11 -74°; C9-C10-C11-O12 -7°; C10-C11-O13-H31 179° | 1.11 |
| 4 | C4-C5-C6-C7 -1°; C8-C9-C10-C11 -73°; C9-C10-C11-O12 -10°; C10-C11-O13-H31 178° | 1.30 |
| 5 | C4-C5-C6-C7 -10°; C8-C9-C10-C11 -169°; C9-C10-C11-O12 35°; C10-C11-O13-H31 -179° | 1.30 |

Cc1ccc([C@H]2CC[C@@H](CF)C2=O)cc1

| conformer | shape | energy above the lowest (kcal/mol) |
| --- | --- | --- |
| 1 | C4-C5-C6-C7 -67°; C8-C9-C10-F11 54° | 0.00 |
| 2 | C4-C5-C6-C7 -7°; C8-C9-C10-F11 -65° | 0.53 |
| 3 | C4-C5-C6-C7 180°; C8-C9-C10-F11 -68° | 1.02 |
| 4 | C4-C5-C6-C7 -110°; C8-C9-C10-F11 -67° | 1.30 |
| 5 | C4-C5-C6-C7 176°; C8-C9-C10-F11 -162° | 3.12 |

Cc1ccc([C@H]2CC[C@@H]([SiH3])C2=O)cc1

| conformer | shape | energy above the lowest (kcal/mol) |
| --- | --- | --- |
| 1 | C4-C5-C6-C7 -64° | 0.00 |
| 2 | C4-C5-C6-C7 -67° | 0.03 |
| 3 | C4-C5-C6-C7 -175° | 0.41 |
| 4 | C4-C5-C6-C7 -112° | 1.32 |

Cc1ccc([C@H]2CC[C@H](c3ccco3)C2=O)cc1

| conformer | shape | energy above the lowest (kcal/mol) |
| --- | --- | --- |
| 1 | C4-C5-C6-C7 177°; C8-C9-C10-C11 126° | 0.00 |
| 2 | C4-C5-C6-C7 -64°; C8-C9-C10-C11 -124° | 0.08 |
| 3 | C4-C5-C6-C7 -72°; C8-C9-C10-C11 -132° | 0.09 |
| 4 | C4-C5-C6-C7 175°; C8-C9-C10-C11 -129° | 0.69 |
| 5 | C4-C5-C6-C7 -97°; C8-C9-C10-C11 -132° | 1.29 |

Cc1ccc([C@H]2CC[C@@H](c3ccco3)C2=O)cc1

| conformer | shape | energy above the lowest (kcal/mol) |
| --- | --- | --- |
| 1 | C4-C5-C6-C7 -65°; C8-C9-C10-C11 -128° | 0.00 |
| 2 | C4-C5-C6-C7 -60°; C8-C9-C10-C11 -131° | 0.02 |
| 3 | C4-C5-C6-C7 -4°; C8-C9-C10-C11 -131° | 0.45 |
| 4 | C4-C5-C6-C7 -179°; C8-C9-C10-C11 118° | 0.51 |
| 5 | C4-C5-C6-C7 -69°; C8-C9-C10-C11 -170° | 0.64 |

N#C[C@H]1CC[C@H](Br)C1=O

| conformer | shape | energy above the lowest (kcal/mol) |
| --- | --- | --- |
| 1 | differs in other angles | 0.00 |
| 2 | differs in other angles | 1.10 |

15
N#C[C@H]1CC[C@H](Br)C1=O conformer 1, 0.00 kcal/mol
N 0.793 -2.263 2.133
C 0.921 -1.510 1.266
C 1.018 -0.562 0.158
C -0.078 -0.803 -0.893
C -1.244 0.073 -0.418
C -0.575 1.341 0.075
Br -0.053 2.482 -1.424
C 0.730 0.862 0.700
O 1.404 1.456 1.490
H 2.030 -0.592 -0.243
H 0.275 -0.456 -1.862
H -0.348 -1.852 -0.976
H -1.988 0.255 -1.188
H -1.738 -0.400 0.435
H -1.148 1.969 0.746

15
N#C[C@H]1CC[C@H](Br)C1=O conformer 2, 1.10 kcal/mol
N -3.210 1.372 0.412
C -2.084 1.170 0.246
C -0.668 0.884 0.074
C -0.027 0.049 1.189
C 1.220 -0.530 0.511
C 0.712 -0.935 -0.864
Br 2.072 -1.039 -2.223
C -0.366 0.090 -1.213
O -0.888 0.251 -2.276
H -0.130 1.831 -0.032
H -0.709 -0.749 1.484
H 0.204 0.640 2.071
H 1.657 -1.362 1.056
H 1.982 0.244 0.404
H 0.236 -1.915 -0.839